Computed enthalpies of isomers of C21H37NO (gas phase, 298.15 K, ±1.4 kJ/mol):

isomer	relative enthalpy (kJ/mol)
C1CC[C@H]2COC[C@H]2C[C@@H](CCC[C@]23CCCC[C@@H]2CCN3)C1	18.2
C1CC[C@H]2COC[C@H]2C[C@H](CCC[C@]23CCCC[C@H]2CCN3)C1	6.4
C1CC[C@H]2COC[C@H]2C[C@@H](CCC[C@@]23CCCC[C@@H]2CCN3)C1	3.7
C1CC[C@H]2COC[C@H]2C[C@@H](CCC[C@@]23CCCC[C@H]2CCN3)C1	0.0